Reaction thermochemistry, computed (isolated molecules, 298.15 K, ±0.6 kcal/mol):

reaction	type	reaction enthalpy (kcal/mol)	ΔG (kcal/mol)
OCc1ccc(F)nc1 + nitric acid (O[N+](=O)[O-]) ⇌ O=[N+]([O-])c1nc(F)ccc1CO + water (O)	nitration of the aromatic ring with nitric acid	-27.1	-25.1
OCc1ccc(F)nc1 + chlorine (ClCl) ⇌ OC(Cl)c1ccc(F)nc1 + hydrogen chloride (Cl)	chlorination of a saturated carbon	-32.5	-31.7
OCc1ccc(F)nc1 + methane (C) ⇌ methanol (CO) + Cc1ccc(F)nc1	exchange of groups with methane	4.4	2.0
OCc1ccc(F)nc1 + chlorine (ClCl) ⇌ OCc1cnc(F)c(Cl)c1 + hydrogen chloride (Cl)	chlorination of the aromatic ring	-25.9	-25.4
OCc1ccc(O)cn1 + nitric acid (O[N+](=O)[O-]) ⇌ O=[N+]([O-])c1nc(CO)ccc1O + water (O)	nitration of the aromatic ring with nitric acid	-32.5	-30.6
OCc1ccc(O)cn1 + nitric acid (O[N+](=O)[O-]) ⇌ O=[N+]([O-])c1cc(CO)ncc1O + water (O)	nitration of the aromatic ring with nitric acid	-30.0	-28.1
OCc1ccc(O)cn1 + chlorine (ClCl) ⇌ Oc1ccc(C(O)Cl)nc1 + hydrogen chloride (Cl)	chlorination of a saturated carbon	-33.8	-32.9
OCc1ccc(O)cn1 + chlorine (ClCl) ⇌ OCc1cc(Cl)c(O)cn1 + hydrogen chloride (Cl)	chlorination of the aromatic ring	-29.7	-29.1
OCc1ccc(O)nc1 + nitric acid (O[N+](=O)[O-]) ⇌ O=[N+]([O-])c1nc(O)ccc1CO + water (O)	nitration of the aromatic ring with nitric acid	-28.4	-26.3
OCc1ccc(O)nc1 + methane (C) ⇌ methanol (CO) + Cc1ccc(O)nc1	exchange of groups with methane	4.8	2.6
OCc1ccc(O)nc1 + chlorine (ClCl) ⇌ OCc1ccc(O)nc1Cl + hydrogen chloride (Cl)	chlorination of the aromatic ring	-30.6	-29.9
OCc1ccc(O)nc1 ⇌ O=Cc1ccc(O)nc1 + hydrogen ([H][H])	loss of hydrogen from the alcohol	13.6	5.4
Oc1ccc(Br)cn1 + hydrogen chloride (Cl) ⇌ Oc1ccc(Cl)cn1 + hydrogen bromide (Br)	exchange of bromine for chlorine	1.2	1.3
Oc1ccc(Br)cn1 + nitric acid (O[N+](=O)[O-]) ⇌ O=[N+]([O-])c1nc(O)ccc1Br + water (O)	nitration of the aromatic ring with nitric acid	-22.9	-21.8
Oc1ccc(Br)cn1 + chlorine (ClCl) ⇌ Oc1cc(Cl)c(Br)cn1 + hydrogen chloride (Cl)	chlorination of the aromatic ring	-27.2	-26.6
Oc1ccc(Br)cn1 + chlorine (ClCl) ⇌ Oc1ccc(Br)c(Cl)n1 + hydrogen chloride (Cl)	chlorination of the aromatic ring	-28.4	-27.8
Oc1ccc(Br)nc1 + nitric acid (O[N+](=O)[O-]) ⇌ O=[N+]([O-])c1cc(O)cnc1Br + water (O)	nitration of the aromatic ring with nitric acid	-21.6	-20.3
Oc1ccc(Br)nc1 + chlorine (ClCl) ⇌ Oc1cnc(Br)cc1Cl + hydrogen chloride (Cl)	chlorination of the aromatic ring	-29.9	-29.2
Oc1ccc(Br)nc1 + chlorine (ClCl) ⇌ Oc1ccc(Br)nc1Cl + hydrogen chloride (Cl)	chlorination of the aromatic ring	-32.5	-31.8
Oc1ccc(Br)nc1 + nitric acid (O[N+](=O)[O-]) ⇌ O=[N+]([O-])c1nc(Br)ccc1O + water (O)	nitration of the aromatic ring with nitric acid	-32.0	-30.0
Oc1ccc(Cl)cn1 + chlorine (ClCl) ⇌ Oc1ccc(Cl)c(Cl)n1 + hydrogen chloride (Cl)	chlorination of the aromatic ring	-28.5	-27.9
Oc1ccc(Cl)cn1 + nitric acid (O[N+](=O)[O-]) ⇌ O=[N+]([O-])c1cc(O)ncc1Cl + water (O)	nitration of the aromatic ring with nitric acid	-21.2	-20.0
Oc1ccc(Cl)cn1 + nitric acid (O[N+](=O)[O-]) ⇌ O=[N+]([O-])c1cc(Cl)cnc1O + water (O)	nitration of the aromatic ring with nitric acid	-25.9	-24.2
Oc1ccc(Cl)cn1 + chlorine (ClCl) ⇌ Oc1cc(Cl)c(Cl)cn1 + hydrogen chloride (Cl)	chlorination of the aromatic ring	-27.1	-26.6
Oc1ccc(Cl)nc1 + nitric acid (O[N+](=O)[O-]) ⇌ O=[N+]([O-])c1cc(O)cnc1Cl + water (O)	nitration of the aromatic ring with nitric acid	-21.2	-19.9
Oc1ccc(Cl)nc1 + nitric acid (O[N+](=O)[O-]) ⇌ O=[N+]([O-])c1cc(Cl)ncc1O + water (O)	nitration of the aromatic ring with nitric acid	-29.3	-27.4
Oc1ccc(Cl)nc1 + chlorine (ClCl) ⇌ Oc1cnc(Cl)c(Cl)c1 + hydrogen chloride (Cl)	chlorination of the aromatic ring	-26.4	-25.8
Oc1ccc(Cl)nc1 + chlorine (ClCl) ⇌ Oc1ccc(Cl)nc1Cl + hydrogen chloride (Cl)	chlorination of the aromatic ring	-32.0	-31.3
Oc1ccc(O)nc1 + chlorine (ClCl) ⇌ Oc1ccc(O)c(Cl)n1 + hydrogen chloride (Cl)	chlorination of the aromatic ring	-32.3	-31.6
Oc1ccc(O)nc1 + chlorine (ClCl) ⇌ Oc1cnc(O)c(Cl)c1 + hydrogen chloride (Cl)	chlorination of the aromatic ring	-26.6	-26.2
Oc1ccc(O)nc1 + nitric acid (O[N+](=O)[O-]) ⇌ O=[N+]([O-])c1cc(O)cnc1O + water (O)	nitration of the aromatic ring with nitric acid	-26.9	-25.2
Oc1ccc(O)nc1 + nitric acid (O[N+](=O)[O-]) ⇌ O=[N+]([O-])c1cc(O)ncc1O + water (O)	nitration of the aromatic ring with nitric acid	-30.0	-28.2
Oc1ccc(S)nc1 + chlorine (ClCl) ⇌ Oc1cnc(S)cc1Cl + hydrogen chloride (Cl)	chlorination of the aromatic ring	-29.7	-29.1
Oc1ccc(S)nc1 + nitric acid (O[N+](=O)[O-]) ⇌ O=[N+]([O-])c1cc(O)cnc1S + water (O)	nitration of the aromatic ring with nitric acid	-24.0	-22.3
Oc1ccc(S)nc1 + chlorine (ClCl) ⇌ Oc1ccc(S)nc1Cl + hydrogen chloride (Cl)	chlorination of the aromatic ring	-32.4	-31.7
Oc1ccc(S)nc1 + nitric acid (O[N+](=O)[O-]) ⇌ O=[N+]([O-])c1nc(S)ccc1O + water (O)	nitration of the aromatic ring with nitric acid	-32.5	-30.5
Sc1ccc(Cl)nc1 + nitric acid (O[N+](=O)[O-]) ⇌ O=[N+]([O-])c1cc(S)cnc1Cl + water (O)	nitration of the aromatic ring with nitric acid	-21.0	-19.7
Sc1ccc(Cl)nc1 + chlorine (ClCl) ⇌ Sc1cnc(Cl)c(Cl)c1 + hydrogen chloride (Cl)	chlorination of the aromatic ring	-26.3	-25.8
Sc1ccc(Cl)nc1 + chlorine (ClCl) ⇌ Sc1cnc(Cl)cc1Cl + hydrogen chloride (Cl)	chlorination of the aromatic ring	-28.4	-28.1
Sc1ccc(Cl)nc1 + nitric acid (O[N+](=O)[O-]) ⇌ O=[N+]([O-])c1nc(Cl)ccc1S + water (O)	nitration of the aromatic ring with nitric acid	-25.2	-23.4
C#Cc1cc(C)ccn1 + chlorine (ClCl) ⇌ C#Cc1cc(CCl)ccn1 + hydrogen chloride (Cl)	chlorination of a saturated carbon	-25.7	-24.7
C#Cc1cc(C)ccn1 + nitric acid (O[N+](=O)[O-]) ⇌ C#Cc1cc(C)cc([N+](=O)[O-])n1 + water (O)	nitration of the aromatic ring with nitric acid	-28.3	-27.0
C#Cc1cc(C)ccn1 + chlorine (ClCl) ⇌ C#Cc1cc(C)c(Cl)cn1 + hydrogen chloride (Cl)	chlorination of the aromatic ring	-29.3	-28.3
C#Cc1cc(C)ccn1 + chlorine (ClCl) ⇌ C#Cc1nccc(C)c1Cl + hydrogen chloride (Cl)	chlorination of the aromatic ring	-28.3	-27.2
C#Cc1cc(F)ccn1 + chlorine (ClCl) ⇌ C#Cc1cc(F)cc(Cl)n1 + hydrogen chloride (Cl)	chlorination of the aromatic ring	-29.6	-29.2
C#Cc1cc(F)ccn1 + nitric acid (O[N+](=O)[O-]) ⇌ C#Cc1nccc(F)c1[N+](=O)[O-] + water (O)	nitration of the aromatic ring with nitric acid	-18.4	-17.5
C#Cc1cc(F)ccn1 + nitric acid (O[N+](=O)[O-]) ⇌ C#Cc1cc(F)cc([N+](=O)[O-])n1 + water (O)	nitration of the aromatic ring with nitric acid	-26.6	-25.3